# Enthalpies of isomers, calculated (gas phase, 298.15 K)

## C5H4ClF2N3O (±0.5 kcal/mol)

isomer: ΔH relative to the lowest isomer listed (kcal/mol)
O/N=C/c1nc(C(F)F)[nH]c1Cl: 48.5
NC(=O)n1cc(Cl)nc1C(F)F: 0.0

## C5H7BrO (±0.17 kcal/mol)

O=C[C@H]1CC[C@H]1Br: 0.5
O=C[C@H]1CC[C@@H]1Br: 0.0

## C13H17NO2 (±0.3 kcal/mol)

COc1ccc([C@H]2CC[C@@H](CN)C2=O)cc1: 0.7
COc1ccc([C@H]2CC[C@H](CN)C2=O)cc1: 0.0